# Conformers, calculated (isolated molecules, atoms numbered as in the SMILES, hydrogens last, ±0.4 kJ/mol)

## Cc1ccnc(OC[C@@H]2C[C@@]2(C(N)=O)S(C)(=O)=O)c1

conformer,shape,energy above the lowest (kJ/mol)
1,N5-C6-O7-C8 0°; C6-O7-C8-C9 -179°; O7-C8-C9-C10 -88°; C10-C11-C12-N13 180°; C11-C12-N13-H30 5°; hydrogen bond N13-H···O18 2.01 Å,0.00
2,N5-C6-O7-C8 3°; C6-O7-C8-C9 180°; O7-C8-C9-C10 155°; C10-C11-C12-N13 -124°; C11-C12-N13-H30 -2°,3.01
3,N5-C6-O7-C8 -3°; C6-O7-C8-C9 -173°; O7-C8-C9-C10 160°; C10-C11-C12-N13 40°; C11-C12-N13-H30 20°,10.29
4,N5-C6-O7-C8 4°; C6-O7-C8-C9 72°; O7-C8-C9-C10 147°; C10-C11-C12-N13 30°; C11-C12-N13-H30 21°,10.51
5,N5-C6-O7-C8 0°; C6-O7-C8-C9 -180°; O7-C8-C9-C10 -83°; C10-C11-C12-N13 44°; C11-C12-N13-H30 18°,10.69

## Cc1ccnc(OC[C@@H]2C[C@]2(C(N)=O)S(C)(=O)=O)c1

conformer,shape,energy above the lowest (kJ/mol)
1,N5-C6-O7-C8 0°; C6-O7-C8-C9 78°; O7-C8-C9-C10 150°; C10-C11-C12-N13 -135°; C11-C12-N13-H30 172°; hydrogen bond N13-H···O17 1.94 Å,0.00
2,N5-C6-O7-C8 -2°; C6-O7-C8-C9 176°; O7-C8-C9-C10 150°; C10-C11-C12-N13 -132°; C11-C12-N13-H30 19°; hydrogen bond N13-H···O18 1.95 Å,1.05
3,N5-C6-O7-C8 1°; C6-O7-C8-C9 -79°; O7-C8-C9-C10 -87°; C10-C11-C12-N13 -174°; C11-C12-N13-H30 -12°; hydrogen bond N13-H···O17 2.02 Å,8.77
4,N5-C6-O7-C8 2°; C6-O7-C8-C9 64°; O7-C8-C9-C10 121°; C10-C11-C12-N13 111°; C11-C12-N13-H30 7°,13.77

## C=CO[C@@H](/C=C/C(F)F)B(O)O

conformer,shape,energy above the lowest (kJ/mol)
1,C1-C2-O3-C4 -7°; C2-O3-C4-C5 81°; O3-C4-C5-C6 4°; C5-C6-C7-F8 119°; O3-C4-B10-O11 1°,0.00
2,C1-C2-O3-C4 0°; C2-O3-C4-C5 72°; O3-C4-C5-C6 -154°; C5-C6-C7-F8 123°; O3-C4-B10-O11 174°,8.02
3,C1-C2-O3-C4 179°; C2-O3-C4-C5 68°; O3-C4-C5-C6 -134°; C5-C6-C7-F8 -9°; O3-C4-B10-O11 1°,12.10
4,C1-C2-O3-C4 -168°; C2-O3-C4-C5 69°; O3-C4-C5-C6 -138°; C5-C6-C7-F8 118°; O3-C4-B10-O11 -168°,16.66

## C=CO[C@@H](/C=C\C(F)F)B(O)O

conformer,shape,energy above the lowest (kJ/mol)
1,C1-C2-O3-C4 -6°; C2-O3-C4-C5 76°; O3-C4-C5-C6 25°; C5-C6-C7-F8 62°; O3-C4-B10-O11 -11°,0.00
2,C1-C2-O3-C4 -171°; C2-O3-C4-C5 74°; O3-C4-C5-C6 26°; C5-C6-C7-F8 179°; O3-C4-B10-O11 172°,3.14
3,C1-C2-O3-C4 171°; C2-O3-C4-C5 175°; O3-C4-C5-C6 24°; C5-C6-C7-F8 -179°; O3-C4-B10-O11 -33°,9.26
4,C1-C2-O3-C4 -5°; C2-O3-C4-C5 73°; O3-C4-C5-C6 39°; C5-C6-C7-F8 53°; O3-C4-B10-O11 17°,15.72
5,C1-C2-O3-C4 -6°; C2-O3-C4-C5 76°; O3-C4-C5-C6 26°; C5-C6-C7-F8 -174°; O3-C4-B10-O11 1°,29.41

## C#C[C@@H](NB(O)O)C(=O)O

conformer,shape,energy above the lowest (kJ/mol)
1,C2-C3-N4-B5 52°; C3-N4-B5-O6 -163°; N4-B5-O6-H14 -175°; N4-B5-O7-H15 10°; C2-C3-C8-O9 -58°; hydrogen bond O7-H···O9 1.94 Å,0.00
2,C2-C3-N4-B5 -115°; C3-N4-B5-O6 177°; N4-B5-O6-H14 -1°; N4-B5-O7-H15 -180°; C2-C3-C8-O9 98°,4.36
3,C2-C3-N4-B5 42°; C3-N4-B5-O6 174°; N4-B5-O6-H14 178°; N4-B5-O7-H15 -1°; C2-C3-C8-O9 127°,4.94
4,C2-C3-N4-B5 -68°; C3-N4-B5-O6 -177°; N4-B5-O6-H14 8°; N4-B5-O7-H15 18°; C2-C3-C8-O9 89°,22.32

## CC(=O)NC/N=C/CCc1ccccc1

conformer,shape,energy above the lowest (kJ/mol)
1,C1-C2-N4-C5 -172°; C2-N4-C5-N6 79°; N4-C5-N6-C7 -114°; N6-C7-C8-C9 -1°; C7-C8-C9-C10 178°,0.00
2,C1-C2-N4-C5 170°; C2-N4-C5-N6 -77°; N4-C5-N6-C7 111°; N6-C7-C8-C9 113°; C7-C8-C9-C10 178°,1.20
3,C1-C2-N4-C5 -178°; C2-N4-C5-N6 -176°; N4-C5-N6-C7 -113°; N6-C7-C8-C9 -107°; C7-C8-C9-C10 54°,3.46
4,C1-C2-N4-C5 -177°; C2-N4-C5-N6 157°; N4-C5-N6-C7 121°; N6-C7-C8-C9 17°; C7-C8-C9-C10 63°,4.18
5,C1-C2-N4-C5 -176°; C2-N4-C5-N6 -174°; N4-C5-N6-C7 138°; N6-C7-C8-C9 3°; C7-C8-C9-C10 -180°,6.72